Calculated geometry and vibrations of COc1nncc2c(C(F)(F)F)nc(C(=O)O)nc12, C9H5F3N4O3 (gas phase, Å, at the energy minimum)

24
COc1nncc2c(C(F)(F)F)nc(C(=O)O)nc12 C9H5F3N4O3
O 1.76 -2.64 3.12
O 2.74 -0.66 2.78
H 2.17 4.15 -0.57
N -0.58 1.97 -1.67
H 2.56 0.08 2.18
C -0.96 -1.76 0.19
C -2.05 -2.75 -0.16
C -0.89 -0.51 -0.48
F -1.96 -3.86 0.54
N 1.02 -0.03 0.90
C 1.82 -1.60 2.54
C 0.15 0.32 -0.07
F -3.25 -2.21 0.07
F -1.99 -3.06 -1.46
C 1.32 3.66 -1.02
C -1.75 -0.03 -1.51
O 1.23 2.39 -0.35
N -0.12 -2.11 1.13
N -1.60 1.14 -2.06
H -2.57 -0.62 -1.87
H 0.41 4.23 -0.86
C 0.25 1.59 -0.73
H 1.47 3.51 -2.09
C 0.84 -1.21 1.44

Vibrational wavenumbers, cm⁻¹: 37, 51, 60, 86, 122, 126, 126, 169, 197, 211, 226, 282, 292, 314, 336, 351, 353, 486, 488, 521, 522, 563, 611, 612, 639, 653, 667, 694, 735, 755, 756, 818, 852, 871, 911, 920, 923, 1033, 1071, 1162, 1184, 1186, 1189, 1216, 1244, 1250, 1316, 1332, 1362, 1379, 1423, 1442, 1450, 1467, 1495, 1505, 1531, 1575, 1634, 1639, 1858, 3069, 3154, 3187, 3215, 3670
Zero-point energy: 95.2 kcal/mol
Entropy at 298.15 K (vibrations below 60 cm^-1 counted as 60): 530.2 J/(mol K)
Rotational constants (GHz): 0.440, 0.343, 0.200